## Calculated reaction energies (isolated molecules, 298.15 K, from a machine-learned potential, ±3 kJ/mol)

{"reaction": "CCC#N + O=CC=CCS = N#CCC(=O)C=CCS + C (methane)", "type": "reverse of the exchange of groups with methane", "delta_h_kj_per_mol": -19.5, "gibbs_energy_of_reaction_kj_per_mol": -11.2, "log10_k": 2.0}
{"reaction": "N#CCC(=O)C(O)CCS = N#CCC(=O)C=CCS + O (water)", "type": "reverse of the addition of water to the C=C bond", "delta_h_kj_per_mol": 39.5, "gibbs_energy_of_reaction_kj_per_mol": -12.6, "log10_k": 2.2}